## Computed tautomeric equilibria (isolated molecules, 298.15 K, from a machine-learned potential, ±0.5 kcal/mol)

tautomer A	tautomer B	ΔH (A to B) (kcal/mol)	ΔG (A to B) (kcal/mol)
OC=C(O)c1cccc(F)c1	O=C(CO)c1cccc(F)c1	-9.2	-9.2
O=CC(O)c1cccc(F)c1	O=C(CO)c1cccc(F)c1	-5.3	-5.3
O=CC(O)=C1C=CC=C(S)C1	O=C(CO)c1cccc(S)c1	-21.9	-21.6
O=CC(=O)C1C=C(S)C=CC1	O=C(CO)c1cccc(S)c1	-30.3	-29.9
O=CC(O)=C1C=CCC(=S)C1	O=C(CO)c1cccc(S)c1	-26.5	-26.9
O=CC(=O)C1=CCC=C(S)C1	O=C(CO)c1cccc(S)c1	-26.8	-25.9
OC=C(O)c1ccccc1	O=C(CO)c1ccccc1	-9.9	-9.8
O=CC(O)c1ccccc1	O=C(CO)c1ccccc1	-5.8	-5.8
OC(=CS)c1cccc(-c2ccccc2)c1	O=C(CS)c1cccc(-c2ccccc2)c1	-5.9	-6.2
OC(C=S)c1cccc(-c2ccccc2)c1	O=C(CS)c1cccc(-c2ccccc2)c1	-14.6	-15.0
OC(=CS)c1cccc(Br)c1	O=C(CS)c1cccc(Br)c1	-5.4	-5.7
OC(C=S)c1cccc(Br)c1	O=C(CS)c1cccc(Br)c1	-14.0	-14.5
OC(=CS)c1cccc(C2CC2)c1	O=C(CS)c1cccc(C2CC2)c1	-7.1	-7.2
OC(C=S)c1cccc(C2CC2)c1	O=C(CS)c1cccc(C2CC2)c1	-15.6	-16.0
OC(=CS)c1cccc(Cc2ccccc2)c1	O=C(CS)c1cccc(Cc2ccccc2)c1	-6.2	-6.1
OC(C=S)c1cccc(Cc2ccccc2)c1	O=C(CS)c1cccc(Cc2ccccc2)c1	-14.6	-14.8
OC(=CS)c1cccc(Cl)c1	O=C(CS)c1cccc(Cl)c1	-5.4	-5.6
OC(C=S)c1cccc(Cl)c1	O=C(CS)c1cccc(Cl)c1	-14.0	-14.4